**Electron affinities of radicals, calculated (gas phase, 298.15 K, from a machine-learned potential, ±0.02 eV)**

| radical | anion | electron affinity (eV) |
| --- | --- | --- |
| COOCC(O)[CH]C#N | COOCC(O)[CH-]C#N | 1.908 |
| COOCC(O)[CH]C(=O)O | COOCC(O)[CH-]C(=O)O | 2.148 |
| COOCC(C)[O] | COOCC(C)[O-] | 2.163 |
| COCC([O])CSC | COCC([O-])CSC | 2.325 |
| COCC([O])COOC | COCC([O-])COOC | 2.352 |
| COOCC([O])CBr | COOCC([O-])CBr | 2.619 |
| COOCC([O])CC#N | COOCC([O-])CC#N | 2.761 |
| COOCC(O)CC([O])=O | COOCC(O)CC(=O)[O-] | 3.916 |